# Deprotonation enthalpies (calculated, gas phase, 298.15 K, ±0.02 eV)

## CC#CC(CN)C(=O)O

| ion formed | atom | deprotonation enthalpy (eV) |
| --- | --- | --- |
| CC#CC(CN)C(=O)[O-] | O | 14.646 |
| CC#C[C-](CN)C(=O)O | C | 15.219 |

## CC#CC(CS(C)(=O)=O)C(=O)O

| ion formed | atom | deprotonation enthalpy (eV) |
| --- | --- | --- |
| CC#CC(CS(C)(=O)=O)C(=O)[O-] | O | 14.192 |
| CC#C[C-](CS(C)(=O)=O)C(=O)O | C | 14.649 |
| [CH2-]S(=O)(=O)CC(C#CC)C(=O)O | C | 15.195 |
| CC#CC([CH-]S(C)(=O)=O)C(=O)O | C | 15.334 |

## CC#CC(CS(C)=O)C(=O)O

| ion formed | atom | deprotonation enthalpy (eV) |
| --- | --- | --- |
| CC#CC(CS(C)=O)C(=O)[O-] | O | 14.384 |
| CC#C[C-](CS(C)=O)C(=O)O | C | 14.709 |
| CC#CC([CH-]S(C)=O)C(=O)O | C | 15.328 |
| [CH2-]S(=O)CC(C#CC)C(=O)O | C | 15.333 |

## CC#CCC(C(=O)O)C1CO1

| ion formed | atom | deprotonation enthalpy (eV) |
| --- | --- | --- |
| CC#CCC(C(=O)[O-])C1CO1 | O | 14.675 |
| CC#CC[C-](C(=O)O)C1CO1 | C | 15.429 |

## CC(=O)C(C)C(=O)O

| ion formed | atom | deprotonation enthalpy (eV) |
| --- | --- | --- |
| CC(=O)[C-](C)C(=O)O | C | 14.402 |
| CC(=O)C(C)C(=O)[O-] | O | 14.545 |

## CC(=O)C(CC#N)C(=O)O

| ion formed | atom | deprotonation enthalpy (eV) |
| --- | --- | --- |
| CC(=O)[C-](CC#N)C(=O)O | C | 13.915 |
| CC(=O)C(CC#N)C(=O)[O-] | O | 14.020 |
| CC(=O)C([CH-]C#N)C(=O)O | C | 15.334 |

## CC(=O)CC(C)C(=O)O

| ion formed | atom | deprotonation enthalpy (eV) |
| --- | --- | --- |
| CC(=O)CC(C)C(=O)[O-] | O | 14.691 |
| CC(=O)C[C-](C)C(=O)O | C | 15.597 |

## CC(=O)CC(CBr)C(=O)O

| ion formed | atom | deprotonation enthalpy (eV) |
| --- | --- | --- |
| CC(=O)CC(CBr)C(=O)[O-] | O | 14.366 |